## Electron affinities of radicals (computed, gas phase, 298.15 K, ±0.6 kcal/mol)

| radical | anion | electron affinity (kcal/mol) |
| --- | --- | --- |
| CC(=O)Nc1cc2ccc(C[NH])cc2o1 | CC(=O)Nc1cc2ccc(C[NH-])cc2o1 | 26.4 |
| [CH2]C(=O)Nc1cc2ccc(CN)cc2o1 | [CH2-]C(=O)Nc1cc2ccc(CN)cc2o1 | 50.0 |
| O=C(O)C[CH]S(=O)(=O)O | O=C(O)C[CH-]S(=O)(=O)O | 63.0 |
| CC(=O)[N]c1cc2ccc(CN)cc2o1 | CC(=O)[N-]c1cc2ccc(CN)cc2o1 | 63.6 |
| [O]P(=O)(O)OCc1ccco1 | O=P([O-])(O)OCc1ccco1 | 103.3 |
| [O]S(=O)(=O)CCC(=O)O | O=C(O)CCS(=O)(=O)[O-] | 120.1 |